## Tautomers, calculated (gas phase, 298.15 K, ±0.8 kcal/mol)

| tautomer A | tautomer B | ΔH (A to B) (kcal/mol) | ΔG (A to B) (kcal/mol) | B at equilibrium (%) |
| --- | --- | --- | --- | --- |
| O=C(N=c1cc[nH]s1)c1nn[nH]n1 | O=C(Nc1ccns1)c1nnn[nH]1 | -25.2 | -24.6 | >99 |
| O=C(N=C1CC=NS1)c1nn[nH]n1 | O=C(Nc1ccns1)c1nnn[nH]1 | -21.5 | -21.6 | >99 |
| OC(Nc1ccns1)=C1N=NN=N1 | O=C(Nc1ccns1)c1nnn[nH]1 | -24.5 | -24.5 | >99 |
| OCCC1CCC(N=C(O)Nc2ccoc2)C1 | O=C(Nc1ccoc1)NC1CCC(CCO)C1 | -19.0 | -16.3 | >99 |
| OCCC1CCC(NC(O)=Nc2ccoc2)C1 | O=C(Nc1ccoc1)NC1CCC(CCO)C1 | -15.2 | -12.7 | >99 |
| OC(=Nc1ccsc1)NC1CCOCC2SCCC12 | O=C(Nc1ccsc1)NC1CCOCC2SCCC12 | -13.4 | -13.8 | >99 |
| OC(=NC1CCOCC2SCCC12)Nc1ccsc1 | O=C(Nc1ccsc1)NC1CCOCC2SCCC12 | -16.3 | -16.3 | >99 |
| O=S(=O)(c1nnn(C(O)=Nc2ccsn2)n1)c1cnc[nH]1 | O=C(Nc1ccsn1)n1nnc(S(=O)(=O)c2cnc[nH]2)n1 | -11.1 | -11.5 | >99 |
| O=S(=O)(c1c[nH]cn1)c1nnn(C(O)=Nc2ccsn2)n1 | O=C(Nc1ccsn1)n1nnc(S(=O)(=O)c2cnc[nH]2)n1 | -11.4 | -11.9 | >99 |
| O=C(N=c1ccs[nH]1)n1nnc(S(=O)(=O)c2c[nH]cn2)n1 | O=C(Nc1ccsn1)n1nnc(S(=O)(=O)c2cnc[nH]2)n1 | -12.9 | -13.4 | >99 |
| O=C(Nc1ccsn1)n1nnc(S(=O)(=O)c2c[nH]cn2)n1 | O=C(Nc1ccsn1)n1nnc(S(=O)(=O)c2cnc[nH]2)n1 | 0.3 | 0.3 | 38 |